Reaction enthalpies from bond strengths (computed, gas phase, 298.15 K, bond dissociation enthalpies in kcal/mol, ±0.5 kcal/mol)

FC(F)(F)CSCBr + N → NC(F)(F)F + CSCBr; broken C-C in FC(F)(F)CSCBr 92.4, N-H in N 107.2; formed C-N in NC(F)(F)F 104.3, C-H in CSCBr 95.2; ΔH 199.6 - 199.5 = 0.1 kcal/mol